**Bond dissociation enthalpies of NC(=O)c1c[nH]cn1, computed (isolated molecules, 298.15 K, some bonds left out, ±0.5 kcal/mol)**

bond: radicals formed, bond dissociation enthalpy (kcal/mol)
N-H: NC(=O)C1=C[N]C=N1 + [H] (hydrogen atom), 98.1
C-N: [NH2] (amino radical) + O=[C]c1c[nH]cn1, 103.4
C-C: N[C]=O + [c]1c[nH]cn1, 110.6
C-H: NC(=O)c1c[nH][c]n1 + [H] (hydrogen atom), 117.3
C-H: NC(=O)c1[c][nH]cn1 + [H] (hydrogen atom), 122.2